# Vibrations, calculated (isolated molecules, harmonic)

## O=[N+]([O-])c1ccc(/C=C/Cc2ccco2)cc1, C13H11NO3

Vibrational wavenumbers, cm⁻¹: 12, 37, 45, 54, 56, 110, 139, 174, 223, 249, 319, 325, 360, 417, 430, 496, 523, 533, 611, 639, 643, 676, 692, 745, 748, 760, 801, 822, 845, 856, 876, 879, 890, 900, 929, 955, 981, 995, 997, 1015, 1031, 1033, 1104, 1123, 1135, 1174, 1200, 1202, 1233, 1245, 1288, 1293, 1327, 1348, 1351, 1382, 1385, 1427, 1443, 1467, 1535, 1551, 1580, 1646, 1647, 1650, 1707, 3034, 3074, 3153, 3158, 3188, 3202, 3234, 3236, 3257, 3268, 3293
Zero-point energy: 564 kJ/mol
Entropy at 298.15 K (vibrations below 60 cm^-1 counted as 60): 513.5 J/(mol K)
Rotational constants (GHz): 1.517, 0.164, 0.153

## O=[N+]([O-])c1ccc(/C=C\Cc2ccco2)cc1, C13H11NO3

Vibrational wavenumbers, cm⁻¹: 30, 30, 44, 60, 75, 116, 155, 208, 243, 280, 304, 350, 405, 422, 434, 520, 531, 562, 610, 631, 638, 669, 692, 718, 748, 768, 795, 815, 822, 857, 871, 878, 890, 898, 954, 960, 989, 1001, 1006, 1027, 1034, 1051, 1103, 1124, 1134, 1164, 1201, 1205, 1221, 1229, 1255, 1277, 1333, 1344, 1345, 1385, 1422, 1431, 1451, 1494, 1535, 1551, 1580, 1638, 1646, 1648, 1698, 3038, 3077, 3151, 3172, 3188, 3197, 3234, 3234, 3258, 3270, 3294
Zero-point energy: 566 kJ/mol
Entropy at 298.15 K (vibrations below 60 cm^-1 counted as 60): 505.9 J/(mol K)
Rotational constants (GHz): 0.960, 0.217, 0.188

## O=[N+]([O-])c1ccc(C/C=C/F)cc1, C9H8FNO2

Vibrational wavenumbers, cm⁻¹: 16, 51, 56, 91, 165, 200, 265, 290, 302, 342, 418, 424, 480, 527, 577, 642, 652, 704, 759, 802, 837, 853, 868, 878, 917, 948, 985, 999, 1036, 1104, 1120, 1135, 1149, 1198, 1220, 1225, 1278, 1318, 1340, 1352, 1366, 1388, 1448, 1482, 1535, 1586, 1650, 1656, 1730, 3036, 3081, 3184, 3187, 3192, 3207, 3235, 3236
Zero-point energy: 411 kJ/mol
Entropy at 298.15 K (vibrations below 60 cm^-1 counted as 60): 449.3 J/(mol K)
Rotational constants (GHz): 2.348, 0.310, 0.280